Conformers (computed, isolated molecules, atoms numbered as in the SMILES, hydrogens last, ±0.4 kJ/mol)

CC(O)(O)[SiH3]:

| conformer | shape | relative energy (kJ/mol) |
| --- | --- | --- |
| 1 | C1-C2-O3-H9 176°; C1-C2-O4-H10 -52° | 0.00 |
| 2 | C1-C2-O3-H9 -175°; C1-C2-O4-H10 175° | 11.36 |

N#CC[C@H](S)Cl:

| conformer | shape | relative energy (kJ/mol) |
| --- | --- | --- |
| 1 | C2-C3-C4-S5 60°; C3-C4-S5-H10 -57° | 0.00 |
| 2 | C2-C3-C4-S5 -64°; C3-C4-S5-H10 63° | 2.73 |
| 3 | C2-C3-C4-S5 -62°; C3-C4-S5-H10 -59° | 3.48 |
| 4 | C2-C3-C4-S5 -173°; C3-C4-S5-H10 -61° | 3.66 |
| 5 | C2-C3-C4-S5 -174°; C3-C4-S5-H10 179° | 4.51 |